**Calculated electron affinities of radicals (isolated molecules, 298.15 K, from a machine-learned potential, ±0.02 eV)**

| radical | anion | electron affinity (eV) |
| --- | --- | --- |
| [NH]C(=O)CC(=O)OO | [NH-]C(=O)CC(=O)OO | 3.932 |
| NC(=O)[CH]C(=O)OO | NC(=O)[CH-]C(=O)OO | 3.181 |
| NC(=O)CC(=O)O[O] | NC(=O)CC(=O)O[O-] | 2.942 |